Reaction energies, calculated (isolated molecules, 298.15 K, from a machine-learned potential, ±0.9 kcal/mol)

reaction: ΔH (kcal/mol)
- c1cncc(CNC2OCCCCS2)c1 + chlorine (ClCl) = Clc1ncccc1CNC1OCCCCS1 + hydrogen chloride (Cl): -32.2
- c1cncc(CNC2OCCCCS2)c1 + methane (C) = CNC1OCCCCS1 + 3-methylpyridine (Cc1cccnc1): 4.3
- c1cncc(CNC2OCCCCS2)c1 + nitric acid (O[N+](=O)[O-]) = O=[N+]([O-])c1ccncc1CNC1OCCCCS1 + water (O): -27.2
- c1cncc(CNC2OCCCCS2)c1 + chlorine (ClCl) = ClC1CCCSC(NCc2cccnc2)O1 + hydrogen chloride (Cl): -32.6